**Computed deprotonation enthalpies of CC(=O)C(C)(C)CC=O (gas phase, 298.15 K, from a machine-learned potential, ±2 kJ/mol)**

| ion formed | atom | deprotonation enthalpy (kJ/mol) |
| --- | --- | --- |
| CC(=O)C(C)(C)[CH-]C=O | C | 1481 |
| [CH2-]C(=O)C(C)(C)CC=O | C | 1502 |